Isomers, calculated (isolated molecules, 298.15 K)

C4H6BF3O4S (±2 kJ/mol)

isomer	ΔH relative to the lowest isomer listed (kJ/mol)
OB(O)COC(=S)COC(F)(F)F	57
OB(O)CC(=S)OCOC(F)(F)F	26
O=C(COC(F)(F)F)SCB(O)O	0

C11H21NO (±1 kJ/mol)

isomer	ΔH relative to the lowest isomer listed (kJ/mol)
OC[C@@]12CCCC[C@@H]1CCCNC2	3
OC[C@@]12CCCC[C@H]1CCCNC2	0

C14H13N7O2S (±4 kJ/mol)

isomer	ΔH relative to the lowest isomer listed (kJ/mol)
CCNC(=O)c1c(/C=N\O)nc2snnc2c1/C=N/c1ccc[nH]1	28
Nc1cncc([C@@H](Nc2ccncc2)S(=O)(=O)c2nccnn2)c1	0

C16H22O (±1.1 kJ/mol)

isomer	ΔH relative to the lowest isomer listed (kJ/mol)
CC(=O)C[C@H]1CC[C@@H](Cc2ccccc2)CC1	10
CC(=O)C[C@H]1CC[C@H](Cc2ccccc2)CC1	0

C6H9NO4S (±0.9 kJ/mol)

isomer	ΔH relative to the lowest isomer listed (kJ/mol)
C[S@@](=O)[C@H]1COC(=O)[C@H]1C(N)=O	16
C[S@@](=O)[C@@H]1COC(=O)[C@@H]1C(N)=O	11
C[S@@](=O)[C@@H]1COC(=O)[C@H]1C(N)=O	7
C[S@@](=O)[C@H]1COC(=O)[C@@H]1C(N)=O	0

C4H8O4 (±1.5 kJ/mol)

isomer	ΔH relative to the lowest isomer listed (kJ/mol)
OCC[C@@H]1COOO1	614
COC[C@@H]1OCOO1	457
COOCOC(C)=O	350
CC(=O)OOCCO	330
C[C@@H](O)CC(=O)OO	289
CO[C@@H](O)[C@@H](O)C=O	167
COCOCC(=O)O	134
COC(=O)COCO	130
O=C(O)CCOCO	80
CCOC(=O)C(O)O	79
O=C(O)OCCCO	47
CC(=O)OC(C)(O)O	0

C9H9ClO5 (±1 kJ/mol)

isomer	ΔH relative to the lowest isomer listed (kJ/mol)
C#C[C@@]1(Cl)OC[C@H](C(=O)O)[C@@H]1C(=O)OC	17
C#C[C@@]1(Cl)OC[C@H](C(=O)O)[C@H]1C(=O)OC	4
C#C[C@@]1(Cl)OC[C@@H](C(=O)O)[C@H]1C(=O)OC	4
C#C[C@@]1(Cl)OC[C@@H](C(=O)O)[C@@H]1C(=O)OC	0

C10H14O5 (±1 kJ/mol)

isomer	ΔH relative to the lowest isomer listed (kJ/mol)
COC(=O)[C@@H]1CCC(=O)[C@@H](OC(C)=O)C1	5
COC(=O)[C@@H]1CCC(=O)[C@H](OC(C)=O)C1	0